Cube of single atoms of S, S19, calculated

Start (Å):
S -0.04 -0.04 0.10
S 2.25 0.00 -0.00
S 4.66 0.15 -0.02
S 4.78 2.05 0.05
S 4.80 4.39 0.10
S 3.14 4.80 -0.07
S 0.78 4.96 -0.05
S -0.06 3.25 -0.07
S -0.09 -0.02 3.52
S 3.26 0.03 4.81
S 4.84 0.70 4.87
S 4.78 3.06 4.87
S 4.33 4.72 4.83
S 2.05 4.72 4.84
S 0.06 4.54 4.89
S 0.10 2.25 4.88
S 4.76 0.03 2.50
S 4.86 4.70 2.49
S 0.05 4.70 2.41

Relaxed: S14, S3 and S2
Energy released: 18.9 eV, ±2%

Relaxed positions (Å):
S (1.11, -0.59, 0.20); S (0.94, -0.04, 2.04); S (4.81, 0.34, 0.31); S (3.82, 1.31, -1.01); S (4.97, 5.67, 0.09); S (3.40, 6.15, 1.31); S (1.74, 5.16, 0.64); S (1.89, 3.26, 1.45); S (-1.03, 0.74, 2.22); S (2.68, 0.01, 5.33); S (3.61, 1.47, 6.07); S (5.15, 3.83, 3.94); S (6.47, 4.27, 2.58); S (-0.56, 4.26, 5.60); S (-0.42, 3.60, 3.80); S (-0.99, 1.52, 4.06); S (4.39, 0.70, 2.15); S (5.62, 3.84, 0.72); S (1.70, 3.49, 3.45)

Heated to 2200 K, 1.5 ps at each temperature: S4, 3 S3 and 3 S2


Heart of single atoms of O, O20

Start (Å):
O -0.04 1.54 -0.01
O 0.54 2.90 -0.06
O 1.94 3.54 -0.03
O 3.28 3.28 0.01
O 4.49 2.41 0.01
O 4.73 1.13 0.06
O 4.26 -0.29 -0.05
O 3.48 -1.37 0.05
O 2.31 -2.31 0.18
O 1.32 -3.41 -0.02
O 0.26 -4.45 -0.01
O -1.32 -3.25 0.02
O -2.43 -2.39 -0.09
O -3.53 -1.34 -0.05
O -4.39 -0.26 -0.04
O -4.72 1.17 -0.01
O -4.34 2.49 -0.02
O -3.35 3.39 -0.07
O -1.86 3.55 -0.07
O -0.69 2.84 0.10

Relaxed: 2 O3 and 7 O2
Energy released: 802 kcal/mol, ±2%

Heated to 2200 K, 1.5 ps at each temperature: O3, 8 O2 (oxygen) and O


Ladder of single atoms of Al, Cl and H, Al5H6Cl5

Start (Å):
H -0.03 1.59 0.04
Al 0.00 3.10 -0.08
Cl 0.03 4.60 -0.06
H 0.07 6.00 -0.02
Al -0.16 7.56 0.02
Cl 0.19 9.04 0.03
H 3.24 -0.02 0.03
Al 3.16 1.44 0.09
Cl 3.27 2.93 0.02
H 3.11 4.57 0.07
Al 3.13 5.92 -0.02
Cl 3.22 7.64 -0.12
H 3.08 9.09 -0.01
Al 1.55 1.72 -0.00
Cl 1.57 4.63 -0.10
H 1.56 7.68 -0.03

Relaxed: Al3H2Cl3, Al2H3Cl2 and H
Energy released: 70.1 eV, ±2%

Relaxed positions (Å):
H -1.75 2.83 1.06
Al -0.68 3.77 0.40
Cl -1.71 4.85 -1.38
H -2.92 6.91 0.72
Al -1.53 6.45 0.21
Cl -0.01 7.78 -0.31
H 4.39 0.62 0.59
Al 3.75 1.97 0.14
Cl 5.45 3.18 -0.79
H 4.61 5.46 1.14
Al 4.69 5.29 -0.40
Cl 5.82 6.52 -1.66
H 3.36 8.05 0.30
Al 1.74 3.33 -0.13
Cl 2.62 5.18 -1.25
H -0.83 5.28 1.22

Heated to 2200 K, 1.5 ps at each temperature: Al2H3Cl2, AlHCl2, AlH, AlCl and H


Snake of single atoms of C and H, C6H6

Start (Å):
C (0.02, 0.01, -0.00); C (0.75, 0.97, -0.00); H (1.53, 1.47, -0.01); H (2.35, 0.82, 0.01); H (3.04, -0.24, 0.01); H (3.61, -1.07, -0.08); H (4.63, -1.55, -0.06); C (5.43, -0.65, 0.03); C (5.99, 0.36, -0.03); H (6.80, 1.21, -0.08); C (7.68, 1.49, 0.02); C (8.48, 0.60, 0.06)

Relaxed: C4H2, C2H2 and H2 (hydrogen)
Energy released: 19.3 eV, ±2%


Spring of single atoms of B and N, B12N12

Start (Å):
B (1.70, 1.18, 0.32); N (0.50, 2.01, 0.60); B (-0.72, 1.91, 0.74); N (-1.75, 1.05, 1.05); B (-1.97, -0.14, 1.28); N (-1.55, -1.39, 1.60); B (-0.47, -2.04, 2.09); N (0.91, -1.83, 2.24); B (1.78, -0.94, 2.43); N (2.10, 0.35, 2.72); B (1.47, 1.53, 3.07); N (0.13, 2.00, 3.36); B (-1.10, 1.73, 3.71); N (-2.00, 0.76, 3.84); B (-1.96, -0.51, 4.22); N (-1.11, -1.63, 4.50); B (-0.06, -2.01, 4.90); N (1.19, -1.64, 5.05); B (1.92, -0.58, 5.29); N (2.03, 0.76, 5.61); B (1.16, 1.71, 5.75); N (-0.18, 2.12, 6.18); B (-1.35, 1.61, 6.48); N (-2.05, 0.41, 6.66)

Relaxed: B12N12
Energy released: 327 kcal/mol, ±2%


Wheel of single atoms of Mg and O, Mg17O10

Start (Å):
O (6.54, -0.01, -0.00); Mg (5.91, 2.09, -0.04); Mg (4.80, 4.14, 0.03); O (3.30, 5.73, 0.01); O (1.08, 6.28, -0.13); Mg (-1.08, 6.20, -0.03); Mg (-3.24, 5.59, 0.04); Mg (-4.86, 4.08, -0.00); O (-5.96, 2.10, -0.03); O (-6.58, -0.08, -0.00); Mg (-6.09, -2.24, 0.01); O (-4.80, -4.09, 0.01); O (-3.34, -5.70, 0.01); Mg (-1.05, -6.28, -0.04); O (1.16, -6.33, 0.05); Mg (3.36, -5.62, -0.00); Mg (4.89, -4.07, 0.09); Mg (5.88, -2.12, -0.08); Mg (-4.34, 0.19, -0.16); Mg (-2.19, 0.05, -0.01); Mg (-0.03, -0.04, 0.01); Mg (2.12, 0.08, -0.02); O (4.45, 0.07, 0.02); Mg (0.01, -4.37, -0.08); Mg (0.04, -2.14, -0.00); O (0.05, 2.20, -0.08); Mg (-0.03, 4.43, 0.00)

Relaxed: Mg17O10
Energy released: 5429 kJ/mol, ±2%

Relaxed positions (Å):
O (7.34, -0.86, 0.34); Mg (7.35, 0.95, 0.04); Mg (5.60, 3.02, -0.35); O (3.70, 3.30, -0.47); O (0.09, 3.92, -0.45); Mg (-1.36, 5.05, -0.53); Mg (-4.11, 4.62, -0.00); Mg (-5.23, 2.12, 0.66); O (-4.48, 0.46, 0.70); O (-6.07, -2.63, 0.95); Mg (-5.78, -4.01, -0.18); O (-4.35, -4.49, -1.16); O (-2.81, -1.75, 0.24); Mg (-2.83, -3.59, -0.70); O (-0.98, -3.83, -0.33); Mg (0.75, -4.42, -0.61); Mg (3.00, -2.68, -0.10); Mg (5.53, -0.91, 0.14); Mg (-4.71, -1.43, 0.86); Mg (-2.69, 0.23, 0.06); Mg (-0.39, 2.04, -0.33); Mg (3.46, 1.39, -0.33); O (5.28, 1.00, -0.20); Mg (-0.93, -2.18, 0.60); Mg (1.19, -0.24, 0.83); O (1.51, 1.50, 0.06); Mg (1.90, 3.53, -0.19)